Distorted molecules, calculated positions (Å), relaxed positions (Å), forces (eV/Å, ±0.009) and work on the way back, half of force times distance (eV). Atoms in the order of the SMILES, hydrogens last

O=P(O)(O)C/C=C\Cc1ccccc1:

O1: at (2.465, 0.455, 0.101); relaxed (2.449, 0.595, 0.066); force (-0.553, 5.802, -1.426); work (0.436)
P2: at (2.299, 2.007, -0.290); relaxed (2.299, 2.007, -0.290); force (0.583, -5.187, 1.313); work (0.000)
O3: at (3.475, 2.622, -1.157); relaxed (3.475, 2.622, -1.157); force (-0.079, -0.175, 0.088); work (0.000)
O4: at (2.234, 2.967, 0.979); relaxed (2.234, 2.967, 0.979); force (0.025, -0.195, -0.087); work (0.000)
C5: at (0.871, 2.446, -1.275); relaxed (0.871, 2.446, -1.275); force (-0.055, -0.143, -0.001); work (0.000)
C6: at (-0.407, 2.274, -0.503); relaxed (-0.407, 2.274, -0.503); force (-0.032, 0.009, 0.037); work (0.000)
C7: at (-1.138, 1.158, -0.444); relaxed (-1.138, 1.158, -0.444); force (0.003, -0.016, -0.025); work (0.000)
C8: at (-0.836, -0.152, -1.116); relaxed (-0.836, -0.152, -1.116); force (-0.018, 0.014, 0.008); work (0.000)
C9: at (-1.001, -1.305, -0.156); relaxed (-1.001, -1.305, -0.156); force (0.009, -0.024, 0.016); work (0.000)
C10: at (0.037, -1.655, 0.708); relaxed (0.037, -1.655, 0.708); force (0.025, -0.016, 0.025); work (0.000)
C11: at (-0.127, -2.697, 1.614); relaxed (-0.127, -2.697, 1.614); force (-0.019, 0.010, -0.021); work (0.000)
C12: at (-1.327, -3.398, 1.671); relaxed (-1.327, -3.398, 1.671); force (-0.001, 0.005, 0.001); work (0.000)
C13: at (-2.366, -3.053, 0.814); relaxed (-2.366, -3.053, 0.814); force (-0.007, -0.020, 0.017); work (0.000)
C14: at (-2.201, -2.012, -0.093); relaxed (-2.201, -2.012, -0.093); force (0.004, 0.024, -0.017); work (0.000)
H15: at (4.315, 2.193, -0.971); relaxed (4.315, 2.193, -0.971); force (0.050, -0.027, 0.003); work (0.000)
H16: at (2.061, 2.458, 1.775); relaxed (2.061, 2.458, 1.775); force (-0.003, -0.049, 0.066); work (0.000)
H17: at (0.903, 1.822, -2.168); relaxed (0.903, 1.822, -2.168); force (0.007, -0.011, -0.006); work (0.000)
H18: at (0.995, 3.482, -1.591); relaxed (0.995, 3.482, -1.591); force (0.054, 0.003, 0.027); work (0.000)
H19: at (-0.739, 3.139, 0.058); relaxed (-0.739, 3.139, 0.058); force (0.010, -0.008, -0.010); work (0.000)
H20: at (-2.045, 1.178, 0.151); relaxed (-2.045, 1.178, 0.151); force (0.006, 0.008, -0.003); work (0.000)
H21: at (0.178, -0.154, -1.512); relaxed (0.178, -0.154, -1.512); force (0.023, -0.009, 0.003); work (0.000)
H22: at (-1.524, -0.290, -1.954); relaxed (-1.524, -0.290, -1.954); force (-0.006, 0.011, 0.001); work (0.000)
H23: at (0.971, -1.108, 0.661); relaxed (0.971, -1.108, 0.661); force (-0.016, 0.002, -0.010); work (0.000)
H24: at (0.687, -2.965, 2.274); relaxed (0.687, -2.965, 2.274); force (-0.002, 0.001, -0.002); work (0.000)
H25: at (-1.451, -4.209, 2.376); relaxed (-1.451, -4.209, 2.376); force (-0.003, -0.004, -0.001); work (0.000)
H26: at (-3.301, -3.595, 0.848); relaxed (-3.301, -3.595, 0.848); force (0.003, 0.003, 0.000); work (0.000)
H27: at (-3.009, -1.749, -0.765); relaxed (-3.009, -1.749, -0.765); force (-0.008, -0.007, -0.001); work (0.000)

Sum of the work: 0.436 eV. Energy above the relaxed shape: 0.510 eV

CCOC(=O)OCCCO:

C1: at (-0.616, -3.272, 1.514); relaxed (-0.655, -3.216, 1.485); force (-2.095, 1.173, -3.574); work (0.126)
C2: at (0.631, -2.950, 0.775); relaxed (0.647, -2.906, 0.786); force (2.668, 1.057, 1.579); work (0.053)
O3: at (0.905, -1.483, 0.615); relaxed (0.832, -1.484, 0.639); force (-1.775, -1.205, -0.387); work (0.061)
C4: at (0.154, -0.933, -0.327); relaxed (0.183, -0.938, -0.384); force (-1.432, 1.820, -3.613); work (0.078)
O5: at (-0.612, -1.397, -1.233); relaxed (-0.501, -1.509, -1.191); force (2.692, 0.469, 3.853); work (0.204)
O6: at (0.433, 0.428, -0.317); relaxed (0.429, 0.376, -0.367); force (-1.059, -1.071, -0.948); work (0.054)
C7: at (-0.250, 1.175, -1.479); relaxed (-0.238, 1.126, -1.404); force (3.633, -0.263, 1.585); work (0.088)
C8: at (0.212, 2.665, -1.306); relaxed (0.185, 2.570, -1.269); force (-5.548, -4.521, 1.124); work (0.310)
C9: at (-0.103, 3.101, 0.060); relaxed (-0.136, 3.175, 0.090); force (-3.574, 4.148, 0.300); work (0.217)
O10: at (0.621, 2.745, 1.132); relaxed (0.762, 2.776, 1.108); force (2.106, 1.421, 1.685); work (0.150)
H11: at (-1.479, -2.872, 0.819); relaxed (-1.498, -2.899, 0.878); force (1.318, -0.973, 1.431); work (0.043)
H12: at (-0.735, -4.332, 1.620); relaxed (-0.734, -4.290, 1.649); force (-0.008, -0.435, 0.215); work (-0.006)
H13: at (-0.685, -2.738, 2.401); relaxed (-0.698, -2.716, 2.451); force (-0.019, 0.637, 1.801); work (0.052)
H14: at (0.699, -3.345, -0.203); relaxed (0.693, -3.368, -0.197); force (-0.082, -0.652, -0.862); work (0.005)
H15: at (1.549, -3.199, 1.378); relaxed (1.504, -3.222, 1.376); force (-0.942, -0.185, -0.733); work (0.024)
H16: at (0.054, 0.592, -2.357); relaxed (0.034, 0.706, -2.370); force (-0.259, 0.695, 0.010); work (0.042)
H17: at (-1.257, 1.135, -1.279); relaxed (-1.313, 1.012, -1.269); force (-2.339, -0.384, 0.135); work (0.090)
H18: at (1.152, 2.703, -1.427); relaxed (1.255, 2.669, -1.458); force (6.926, 0.665, -1.509); work (0.369)
H19: at (-0.374, 3.102, -2.048); relaxed (-0.341, 3.130, -2.044); force (-0.625, 1.617, -1.054); work (0.010)
H20: at (-1.146, 2.883, 0.368); relaxed (-1.170, 2.932, 0.365); force (-0.109, 0.011, -0.951); work (0.003)
H21: at (-0.093, 4.269, 0.032); relaxed (-0.058, 4.260, 0.038); force (0.110, -1.773, 0.151); work (0.010)
H22: at (0.864, 1.857, 1.105); relaxed (0.816, 1.817, 1.086); force (0.414, -2.252, -0.240); work (0.037)

Sum of the work: 2.020 eV. Energy above the relaxed shape: 2.024 eV

N#CC[C@@H]1C(=O)NC(=O)[C@H]1[C@H]1CO1:

N1: at (-0.757, -2.364, -2.509); relaxed (-0.758, -2.602, -2.390); force (2.594, -0.965, 2.483); work (0.261)
C2: at (0.155, -2.442, -1.735); relaxed (0.084, -2.308, -1.653); force (-1.186, 3.200, -2.473); work (0.155)
C3: at (1.225, -1.807, -0.819); relaxed (1.102, -1.871, -0.699); force (-16.451, 1.709, 4.119); work (1.204)
C4: at (0.877, -0.358, -0.196); relaxed (0.893, -0.404, -0.327); force (-4.040, -2.079, -9.447); work (0.634)
C5: at (1.809, 0.013, 0.656); relaxed (1.950, 0.034, 0.675); force (12.708, -1.315, 0.312); work (0.885)
O6: at (3.078, -0.158, 0.595); relaxed (3.134, -0.167, 0.607); force (-2.752, 0.121, -0.591); work (-0.081)
N7: at (1.307, 0.505, 1.680); relaxed (1.299, 0.702, 1.691); force (-2.982, 6.818, 8.857); work (0.732)
C8: at (-0.097, 0.782, 1.526); relaxed (-0.081, 0.704, 1.594); force (-0.245, 1.326, 8.739); work (0.243)
O9: at (-0.853, 1.243, 2.428); relaxed (-0.823, 1.201, 2.400); force (2.630, -0.315, -2.870); work (0.086)
C10: at (-0.448, -0.060, 0.535); relaxed (-0.456, -0.069, 0.332); force (1.089, 4.087, -11.049); work (1.099)
C11: at (-1.295, 0.707, -0.682); relaxed (-1.350, 0.699, -0.607); force (-2.421, -0.011, 2.387); work (0.156)
C12: at (-2.066, 2.048, -0.143); relaxed (-2.177, 1.837, -0.216); force (-3.003, -7.694, -20.910); work (1.742)
O13: at (-0.976, 2.048, -0.890); relaxed (-0.916, 2.031, -0.883); force (4.639, 0.602, -1.629); work (0.128)
H14: at (2.054, -2.031, -0.945); relaxed (2.093, -2.005, -1.129); force (13.942, -2.597, -3.341); work (0.545)
H15: at (1.014, -2.513, -0.010); relaxed (1.039, -2.501, 0.189); force (0.138, 0.228, 0.979); work (0.101)
H16: at (0.940, 0.392, -1.164); relaxed (1.030, 0.217, -1.215); force (0.010, -1.615, 2.279); work (0.084)
H17: at (1.860, 1.019, 2.484); relaxed (1.786, 1.121, 2.467); force (-1.260, -1.626, -2.426); work (-0.016)
H18: at (-0.933, -0.858, 0.630); relaxed (-0.973, -0.976, 0.653); force (-4.204, -6.330, 2.039); work (0.481)
H19: at (-1.717, 0.034, -1.564); relaxed (-1.641, 0.134, -1.486); force (1.080, 1.699, 1.964); work (0.203)
H20: at (-2.989, 2.098, -0.836); relaxed (-3.041, 2.074, -0.822); force (1.081, 0.522, 1.578); work (-0.023)
H21: at (-2.172, 2.213, 0.661); relaxed (-2.197, 2.150, 0.816); force (-1.367, 4.235, 19.002); work (1.356)

Sum of the work: 9.976 eV. Energy above the relaxed shape: 9.308 eV